Conformers (computed, gas phase, atoms numbered as in the SMILES, hydrogens last, from a machine-learned potential, ±0.4 kJ/mol)

CC(=O)N[C@]1(N(C)C)CCCN1:

conformer: shape, ΔE (kJ/mol)
1: C1-C2-N4-C5 178°; C2-N4-C5-N6 85°; N4-C5-N6-C7 51°, 0.0
2: C1-C2-N4-C5 -171°; C2-N4-C5-N6 -176°; N4-C5-N6-C7 -170°, 0.6
3: C1-C2-N4-C5 -179°; C2-N4-C5-N6 -89°; N4-C5-N6-C7 -56°; hydrogen bond N12-H···O3 2.06 Å, 6.5
4: C1-C2-N4-C5 173°; C2-N4-C5-N6 176°; N4-C5-N6-C7 161°, 6.7
5: C1-C2-N4-C5 175°; C2-N4-C5-N6 90°; N4-C5-N6-C7 -54°, 10.8

CC(=O)N[C@]1(N(C)C)CCS[C@H]1F:

1: C1-C2-N4-C5 174°; C2-N4-C5-N6 90°; N4-C5-N6-C7 -64°, 0.0
2: C1-C2-N4-C5 -174°; C2-N4-C5-N6 -87°; N4-C5-N6-C7 -60°, 2.9
3: C1-C2-N4-C5 172°; C2-N4-C5-N6 -93°; N4-C5-N6-C7 75°, 5.7
4: C1-C2-N4-C5 176°; C2-N4-C5-N6 72°; N4-C5-N6-C7 70°, 5.9
5: C1-C2-N4-C5 -19°; C2-N4-C5-N6 60°; N4-C5-N6-C7 68°, 9.6

CC(=O)N[C@]1(N(C)C)CCS[C@@H]1F:

1: C1-C2-N4-C5 -180°; C2-N4-C5-N6 85°; N4-C5-N6-C7 56°, 0.0
2: C1-C2-N4-C5 172°; C2-N4-C5-N6 72°; N4-C5-N6-C7 -92°, 2.9
3: C1-C2-N4-C5 -171°; C2-N4-C5-N6 -74°; N4-C5-N6-C7 -38°, 4.8
4: C1-C2-N4-C5 -177°; C2-N4-C5-N6 70°; N4-C5-N6-C7 65°, 13.9
5: C1-C2-N4-C5 165°; C2-N4-C5-N6 168°; N4-C5-N6-C7 -66°, 15.6

CC(=O)N[C@]1(N(C)CNN)[C@H](F)C[C@H]1S(=O)(=O)c1ccnnn1:

1: C1-C2-N4-C5 -176°; C2-N4-C5-N6 -87°; N4-C5-N6-C7 44°; C5-N6-C8-N9 -83°; N6-C8-N9-N10 -69°; hydrogen bond N10-H···O16 2.29 Å, 0.0
2: C1-C2-N4-C5 -177°; C2-N4-C5-N6 -89°; N4-C5-N6-C7 -68°; C5-N6-C8-N9 140°; N6-C8-N9-N10 56°; hydrogen bond N9-H···O16 2.15 Å, 2.5
3: C1-C2-N4-C5 -179°; C2-N4-C5-N6 -88°; N4-C5-N6-C7 -75°; C5-N6-C8-N9 174°; N6-C8-N9-N10 -85°, 8.9
4: C1-C2-N4-C5 176°; C2-N4-C5-N6 -86°; N4-C5-N6-C7 58°; C5-N6-C8-N9 -160°; N6-C8-N9-N10 52°, 11.7
5: C1-C2-N4-C5 177°; C2-N4-C5-N6 59°; N4-C5-N6-C7 39°; C5-N6-C8-N9 -154°; N6-C8-N9-N10 82°, 17.0

CC(=O)N[C@]1(N(C)CNN)[C@@H](F)C[C@H]1S(=O)(=O)c1ccnnn1:

1: C1-C2-N4-C5 -168°; C2-N4-C5-N6 68°; N4-C5-N6-C7 47°; C5-N6-C8-N9 -150°; N6-C8-N9-N10 74°, 0.0
2: C1-C2-N4-C5 174°; C2-N4-C5-N6 178°; N4-C5-N6-C7 -68°; C5-N6-C8-N9 159°; N6-C8-N9-N10 -53°, 2.5
3: C1-C2-N4-C5 -178°; C2-N4-C5-N6 95°; N4-C5-N6-C7 42°; C5-N6-C8-N9 65°; N6-C8-N9-N10 171°; hydrogen bond N4-H···N23 2.26 Å; hydrogen bond N9-H···O3 2.04 Å, 3.4
4: C1-C2-N4-C5 170°; C2-N4-C5-N6 180°; N4-C5-N6-C7 -56°; C5-N6-C8-N9 -136°; N6-C8-N9-N10 173°, 4.6
5: C1-C2-N4-C5 174°; C2-N4-C5-N6 -85°; N4-C5-N6-C7 50°; C5-N6-C8-N9 -116°; N6-C8-N9-N10 -56°, 7.5

CC(=O)N[C@]1(N)C[C@@](N)(C(F)F)CCC[C@H]1F:

1: C1-C2-N4-C5 173°; C2-N4-C5-N6 -55°; N4-C5-N6-H22 178°; C7-C8-N9-H26 -180°; C7-C8-C10-F11 -56°; hydrogen bond N4-H···N9 2.04 Å; hydrogen bond N6-H···O3 2.25 Å, 0.0
2: C1-C2-N4-C5 173°; C2-N4-C5-N6 -55°; N4-C5-N6-H22 -59°; C7-C8-N9-H26 -179°; C7-C8-C10-F11 -173°; hydrogen bond N4-H···N9 2.04 Å, 3.3
3: C1-C2-N4-C5 -175°; C2-N4-C5-N6 50°; N4-C5-N6-H22 59°; C7-C8-N9-H26 174°; C7-C8-C10-F11 178°; hydrogen bond N6-H···O3 2.24 Å, 11.9
4: C1-C2-N4-C5 -172°; C2-N4-C5-N6 51°; N4-C5-N6-H22 58°; C7-C8-N9-H26 168°; C7-C8-C10-F11 62°; hydrogen bond N6-H···O3 2.30 Å, 13.3
5: C1-C2-N4-C5 170°; C2-N4-C5-N6 59°; N4-C5-N6-H22 61°; C7-C8-N9-H26 164°; C7-C8-C10-F11 -172°; hydrogen bond N6-H···O3 2.18 Å, 27.8